# Conformers (computed, isolated molecules, atoms numbered as in the SMILES, hydrogens last, machine-learned potential, ±0.4 kJ/mol)

## Cc1ncnnc1O[C@@]12CCC[C@@H]1COCC2

conformer,shape,energy above the lowest (kJ/mol)
1,N6-C7-O8-C9 0°; C7-O8-C9-C10 -172°,0.00
2,N6-C7-O8-C9 1°; C7-O8-C9-C10 66°,2.69
3,N6-C7-O8-C9 -5°; C7-O8-C9-C10 67°,3.51
4,N6-C7-O8-C9 7°; C7-O8-C9-C10 -61°,4.34
5,N6-C7-O8-C9 1°; C7-O8-C9-C10 59°,6.66

## Cc1ncnnc1O[C@@]12CCC[C@H]1COCC2

conformer,shape,energy above the lowest (kJ/mol)
1,N6-C7-O8-C9 1°; C7-O8-C9-C10 68°; O8 on C9 axial; C10 on C9 equatorial; C12 on C13 equatorial,0.00
2,N6-C7-O8-C9 -4°; C7-O8-C9-C10 70°,23.32
3,N6-C7-O8-C9 -9°; C7-O8-C9-C10 -21°; O8 on C9 axial; C10 on C9 equatorial; C12 on C13 equatorial,25.40

## Cc1ncnnc1O[C@@H]1CCC[C@@H](Cl)C1

conformer,shape,energy above the lowest (kJ/mol)
1,N6-C7-O8-C9 -1°; C7-O8-C9-C10 -80°; O8 on C9 axial; Cl14 on C13 equatorial,0.00
2,N6-C7-O8-C9 1°; C7-O8-C9-C10 -159°; O8 on C9 axial; Cl14 on C13 equatorial,0.97
3,N6-C7-O8-C9 -1°; C7-O8-C9-C10 -159°; O8 on C9 equatorial; Cl14 on C13 axial,3.61
4,N6-C7-O8-C9 2°; C7-O8-C9-C10 64°; O8 on C9 equatorial; Cl14 on C13 axial,11.48